Effects of one substituent, calculated (isolated molecules, 298.15 K, machine-learned potential, ±0.02 eV)

Bond dissociation enthalpy:

substituent	molecule	product	bond dissociation enthalpy (eV)
bromo	Fc1ccc(C2=CCCC2Br)cc1	Fc1ccc(C2=CC[CH]C2Br)cc1 + [H]	4.106
dimethylphosphino	CP(C)C1CCC=C1c1ccc(F)cc1	CP(C)C1[CH]CC=C1c1ccc(F)cc1 + [H]	4.130
H	Fc1ccc(C2=CCCC2)cc1	Fc1ccc(C2=CC[CH]C2)cc1 + [H]	4.201
carboxy	O=C(O)C1CCC=C1c1ccc(F)cc1	O=C(O)C1[CH]CC=C1c1ccc(F)cc1 + [H]	4.231
hydroxymethyl	OCC1CCC=C1c1ccc(F)cc1	OCC1[CH]CC=C1c1ccc(F)cc1 + [H]	4.234
hydroxy	OC1CCC=C1c1ccc(F)cc1	OC1[CH]CC=C1c1ccc(F)cc1 + [H]	4.239

Imine formation with methylamine with CN:

substituent	molecule	product	reaction enthalpy (eV)
bromo	O=CCC(=O)Br	CN=CCC(=O)Br + O	-0.318
trifluoromethoxy	O=CCC(=O)OC(F)(F)F	CN=CCC(=O)OC(F)(F)F + O	-0.313
methylsulfonyl	CS(=O)(=O)C(=O)CC=O	CN=CCC(=O)S(C)(=O)=O + O	-0.308
acetamido	CC(=O)NC(=O)CC=O	CN=CCC(=O)NC(C)=O + O	-0.302
H	O=CCC=O	CN=CCC=O + O	-0.286
hydroxy	O=CCC(=O)O	CN=CCC(=O)O + O	-0.280
mercapto	O=CCC(=O)S	CN=CCC(=O)S + O	-0.274
phenoxy	O=CCC(=O)Oc1ccccc1	CN=CCC(=O)Oc1ccccc1 + O	-0.274
acetoxy	CC(=O)OC(=O)CC=O	CN=CCC(=O)OC(C)=O + O	-0.262
dimethylamino	CN(C)C(=O)CC=O	CN=CCC(=O)N(C)C + O	-0.256
methylthio	CSC(=O)CC=O	CN=CCC(=O)SC + O	-0.254
methylsulfinyl	CS(=O)C(=O)CC=O	CN=CCC(=O)S(C)=O + O	-0.245

Proton affinity:

substituent	molecule	product	proton affinity (eV)
nitro	NC(CS)[N+](=O)[O-]	[NH3+]C(CS)[N+](=O)[O-]	8.701
cyanomethyl	N#CCC(N)CS	N#CCC([NH3+])CS	9.192
carboxy	NC(CS)C(=O)O	[NH3+]C(CS)C(=O)O	9.351
fluoromethyl	NC(CF)CS	[NH3+]C(CF)CS	9.392
H	NCCS	[NH3+]CCS	9.482
acetyl	CC(=O)C(N)CS	CC(=O)C([NH3+])CS	9.520
ethyl	CCC(N)CS	CCC([NH3+])CS	9.626
allyl	C=CCC(N)CS	C=CCC([NH3+])CS	9.639
carboxymethyl	NC(CS)CC(=O)O	[NH3+]C(CS)CC(=O)O	9.702
methoxymethyl	COCC(N)CS	COCC([NH3+])CS	9.801
2-oxopropyl	CC(=O)CC(N)CS	CC(=O)CC([NH3+])CS	9.868
aminomethyl	NCC(N)CS	NCC([NH3+])CS	9.903